Computed reaction energies (isolated molecules, 298.15 K, ±0.02 eV)

reaction: ΔH (eV)
COCC(O)COC → COCC(=O)COC + hydrogen ([H][H]): 0.848
COCC(O)COC(C)=O → COC=CCOC(C)=O + water (O): 0.344
COCC(O)COOC + chlorine (ClCl) → COOCC(O)C(Cl)OC + hydrogen chloride (Cl): -1.446
COCC(O)CSC + methane (C) → CCOC + CSCCO: 0.272
COOCC(C)O → CC=COOC + water (O): 0.484
COOCC(O)CBr + methane (C) → bromoethane (CCBr) + COOCCO: 0.270